Calculated geometry of C=CC[C@H]1C[C@@H]1/C=C/C(=C)C, C11H16 (isolated molecules, Å, at the energy minimum)

27
C=CC[C@H]1C[C@@H]1/C=C/C(=C)C
C 0.448 -2.039 -2.143
C -0.639 -1.782 -2.870
C -1.506 -0.563 -2.738
C -0.981 0.475 -1.787
C -1.930 1.367 -1.052
C -1.189 0.282 -0.303
C -0.111 0.647 0.625
C 0.226 -0.068 1.708
C 1.307 0.264 2.631
C 1.566 -0.536 3.676
C 2.113 1.505 2.379
H 1.016 -2.945 -2.300
H 0.792 -1.362 -1.373
H -0.948 -2.500 -3.622
H -2.504 -0.874 -2.410
H -1.649 -0.120 -3.727
H -0.029 0.914 -2.063
H -1.632 2.387 -0.860
H -2.988 1.223 -1.218
H -1.766 -0.592 -0.028
H 0.441 1.550 0.384
H -0.337 -0.969 1.934
H 0.983 -1.429 3.852
H 2.363 -0.312 4.372
H 2.598 1.464 1.403
H 1.477 2.391 2.389
H 2.881 1.624 3.139

Rotational constants (GHz): 1.911, 0.502, 0.439